**Calculated geometry and vibrations (isolated molecules, Å, at the energy minimum)**

**CC(=O)c1ccc(CO)o1, C7H8O3**

Harmonic vibrations (cm^-1): 48, 73, 115, 122, 148, 194, 266, 331, 369, 428, 492, 542, 629, 647, 668, 762, 825, 895, 930, 968, 976, 997, 1035, 1045, 1063, 1127, 1194, 1238, 1270, 1318, 1372, 1395, 1406, 1419, 1472, 1481, 1501, 1577, 1642, 1744, 3030, 3052, 3123, 3132, 3171, 3263, 3277, 3841
Zero-point energy: 88.1 kcal/mol
Entropy at 298.15 K (vibrations below 60 cm^-1 counted as 60): 413.8 J/(mol K)
Rotational constants (GHz): 2.780, 0.829, 0.666

18
C7H8O3
H -2.672 1.797 2.126
C -0.628 0.746 -0.433
H 1.416 -0.397 -2.722
H -0.995 1.219 2.311
O 0.011 -0.269 0.224
C -1.909 1.139 1.724
C 1.713 -1.937 -0.133
H 2.305 -2.347 -0.947
H 2.134 -1.147 1.591
C 0.893 -0.815 -0.654
C -1.643 1.519 0.293
C 0.824 -0.173 -1.852
O -2.228 2.424 -0.269
O 2.634 -1.529 0.867
H -0.506 1.553 -2.440
H -2.238 0.102 1.780
C -0.167 0.840 -1.711
H 1.057 -2.725 0.245

**CC(C)(C)c1ccc(C(C)(C)C)o1, C12H20O**

Harmonic vibrations (cm^-1): 32, 51, 104, 114, 152, 219, 226, 227, 263, 279, 285, 285, 287, 314, 327, 347, 348, 363, 406, 443, 455, 529, 572, 619, 683, 725, 800, 837, 843, 848, 948, 948, 956, 959, 966, 966, 969, 972, 1032, 1052, 1054, 1054, 1055, 1162, 1165, 1228, 1246, 1248, 1254, 1272, 1321, 1327, 1378, 1396, 1397, 1399, 1406, 1426, 1427, 1484, 1484, 1492, 1495, 1495, 1497, 1507, 1508, 1508, 1509, 1524, 1526, 1609, 1648, 3029, 3029, 3030, 3031, 3034, 3035, 3106, 3106, 3108, 3108, 3112, 3113, 3113, 3113, 3119, 3119, 3122, 3122, 3258, 3270
Zero-point energy: 184.9 kcal/mol
Entropy at 298.15 K (vibrations below 60 cm^-1 counted as 60): 486.7 J/(mol K)
Rotational constants (GHz): 1.603, 0.465, 0.427

33
C12H20O
H -2.274 -1.948 0.553
C 1.485 -1.547 2.122
C 0.113 0.356 2.987
C -0.708 1.054 -3.429
C -0.451 0.191 -1.140
H 1.899 -1.705 3.119
H -0.872 -2.917 2.457
O 0.199 0.124 0.062
H -0.887 0.780 3.081
C -1.534 -0.626 -1.117
H 1.573 -0.362 -2.887
C -0.827 -1.959 2.974
H 0.765 2.590 -0.708
H 2.192 0.668 -1.592
H -0.281 1.715 -4.184
H -1.842 -1.571 3.071
H 0.519 0.201 3.987
C 0.143 1.104 -2.165
H 0.614 3.206 -2.359
H -0.835 2.883 -1.396
H 2.015 1.318 -3.227
C 1.571 0.651 -2.486
H -0.741 0.045 -3.840
C -1.556 -1.240 0.181
C 0.068 -0.974 2.229
C 0.173 2.535 -1.620
H 1.476 -2.502 1.597
H -1.729 1.379 -3.229
H -2.233 -0.778 -1.920
H 2.138 -0.864 1.581
H 0.743 1.077 2.467
C -0.486 -0.752 0.858
H -0.431 -2.131 3.975

**CC(C)(C)c1ccc(C(F)(F)F)o1, C9H11F3O**

Harmonic vibrations (cm^-1): 30, 48, 102, 106, 153, 215, 228, 269, 286, 289, 323, 334, 380, 396, 413, 442, 498, 550, 584, 610, 684, 728, 752, 814, 840, 876, 951, 953, 963, 968, 969, 1034, 1053, 1056, 1134, 1161, 1184, 1218, 1242, 1248, 1268, 1318, 1357, 1398, 1400, 1413, 1430, 1486, 1495, 1496, 1509, 1510, 1525, 1605, 1660, 3033, 3034, 3037, 3110, 3112, 3114, 3118, 3123, 3126, 3267, 3279
Zero-point energy: 117.7 kcal/mol
Entropy at 298.15 K (vibrations below 60 cm^-1 counted as 60): 463.8 J/(mol K)
Rotational constants (GHz): 1.707, 0.442, 0.407

24
C9H11F3O
C -0.913 -2.324 -0.264
C -0.350 -0.161 -0.084
H 0.540 1.492 -2.058
H -0.442 1.431 2.138
C -1.518 1.991 -0.312
C 1.459 -3.219 0.279
H -2.404 -0.670 -0.582
C -1.402 -0.981 -0.350
C 0.397 -2.209 0.049
F 0.959 -4.446 0.127
H 1.823 1.294 -0.859
H 1.238 1.229 1.630
H -1.877 1.731 -1.308
H 0.440 2.795 1.439
O 0.766 -0.909 0.165
C -0.179 1.323 -0.015
H 0.987 2.845 -1.009
C 0.860 1.763 -1.052
F 1.975 -3.137 1.510
F 2.479 -3.083 -0.574
H -2.274 1.698 0.417
H -1.453 -3.241 -0.411
C 0.295 1.716 1.387
H -1.404 3.073 -0.264